**Geometry (calculated, isolated molecules, Å, at the energy minimum)**

18
C6H9F2N
F -1.5955 2.3638 -0.6326
C 2.5057 -1.4988 1.0660
N -0.7203 -1.0108 -1.4340
C -0.0581 0.7590 0.1383
H 3.4467 -1.9863 1.0020
H -0.6508 -1.0202 1.2011
C 0.1449 -0.2742 1.2542
F -1.6234 1.8834 1.4981
H -0.1287 0.9062 -1.9943
C -1.4439 1.3456 0.2581
H 1.2033 -0.0658 -1.3796
H -0.8549 -1.1934 -2.4180
C 0.1419 0.1587 -1.2510
H -2.2360 0.6212 0.0814
C 1.4379 -0.9480 1.1632
H 0.0584 0.2142 2.2232
H 0.6494 1.5800 0.2730
H -0.2765 -1.8346 -1.0492
SMILES: C#CC[C@@H](CN)C(F)F

23
C8H13NO
H -2.1782 0.0149 1.6250
H -0.8111 1.7489 2.6595
C -1.0960 0.1070 1.4747
C 2.3743 1.8343 -0.2766
H -0.7370 -3.1045 -3.5508
C -0.7586 -0.3628 0.0638
N -0.5838 1.4522 1.7206
H 1.0003 -0.7099 -1.1298
C -0.8448 -2.7494 -2.5564
O 0.1848 2.0187 -1.1899
H 2.5247 2.8257 -0.6921
C 0.7076 -0.1147 -0.2584
H -1.3544 0.2039 -0.6549
C 1.0017 1.3273 -0.6197
H 2.4660 1.8667 0.8093
H 1.3449 -0.4230 0.5733
C -1.1238 -1.8458 -0.0639
H -1.0117 2.1128 1.0836
C -0.9776 -2.3545 -1.4253
H 3.1348 1.1481 -0.6507
H -0.4933 -2.4354 0.6067
H -2.1554 -1.9960 0.2610
H -0.6136 -0.5644 2.1910
SMILES: C#CC[C@@H](CN)CC(C)=O

24
C8H15N
C -0.6336 1.0100 2.2392
N -2.7320 0.8039 -0.3689
H -2.8688 1.3140 0.4947
C 2.7695 -1.0610 -1.4830
H 1.2713 0.3836 0.3579
C -0.6969 -0.4645 0.2161
H -1.1532 -1.4085 -0.0955
H -0.5763 -1.0798 2.2804
H 0.7520 -1.7686 -1.7423
C -1.3016 0.6478 -0.6351
C 1.2624 -0.8672 -1.3927
H 3.0945 -1.8820 -0.8434
H 3.2940 -0.1619 -1.1587
H -1.1892 0.3874 -1.6866
H 3.0846 -1.2837 -2.5013
C 0.8149 -0.5554 0.0296
C -1.0500 -0.2856 1.7010
H 0.9636 -0.0609 -2.0650
C -0.2964 2.0920 2.6520
H -0.7290 1.5676 -0.4636
H 0.0029 3.0375 3.0301
H 1.2020 -1.3331 0.6953
H -2.1264 -0.3956 1.8340
H -3.1581 1.3642 -1.0941
SMILES: C#CC[C@@H](CN)CCC